## Calculated tautomers (isolated molecules, 298.15 K, ±1.7 kJ/mol)

tautomer A,tautomer B,ΔH (A to B) (kJ/mol),ΔG (A to B) (kJ/mol)
[O-][N+](O)=CCCCCCl,O=[N+]([O-])CCCCCCl,-48,-47